# Conformers (calculated, gas phase, atoms numbered as in the SMILES, hydrogens last, from a machine-learned potential, ±0.1 kcal/mol)

## C=CCN(C)c1sc(/N=C\c2ccccc2)c2c1CC2

| conformer | shape | relative energy (kcal/mol) |
| --- | --- | --- |
| 1 | C1-C2-C3-N4 -121°; C2-C3-N4-C5 66°; C3-N4-C6-S7 164°; S7-C8-N9-C10 159°; N9-C10-C11-C12 133° | 0.00 |
| 2 | C1-C2-C3-N4 126°; C2-C3-N4-C5 -66°; C3-N4-C6-S7 -38°; S7-C8-N9-C10 -156°; N9-C10-C11-C12 50° | 0.35 |
| 3 | C1-C2-C3-N4 117°; C2-C3-N4-C5 70°; C3-N4-C6-S7 -24°; S7-C8-N9-C10 8°; N9-C10-C11-C12 69° | 1.21 |
| 4 | C1-C2-C3-N4 -13°; C2-C3-N4-C5 -78°; C3-N4-C6-S7 -29°; S7-C8-N9-C10 157°; N9-C10-C11-C12 130° | 1.50 |

## C=CCN(CC(=O)N[C@@]1(CO)NCCC[C@H]1B(O)O)c1nnn[nH]1

| conformer | shape | relative energy (kcal/mol) |
| --- | --- | --- |
| 1 | C1-C2-C3-N4 -113°; C2-C3-N4-C5 65°; C3-N4-C5-C6 -124°; N4-C5-C6-O7 -153°; C5-C6-N8-C9 -179°; N8 on C9 equatorial; C10 on C9 axial; B17 on C16 axial; hydrogen bond N8-H···O19 2.28 Å; hydrogen bond O19-H···N21 2.16 Å | 0.00 |
| 2 | C1-C2-C3-N4 -125°; C2-C3-N4-C5 -100°; C3-N4-C5-C6 79°; N4-C5-C6-O7 -73°; C5-C6-N8-C9 -173°; hydrogen bond N8-H···O19 1.92 Å; hydrogen bond O11-H···N12 2.22 Å; hydrogen bond N12-H···O7 2.20 Å | 1.43 |
| 3 | C1-C2-C3-N4 117°; C2-C3-N4-C5 86°; C3-N4-C5-C6 -93°; N4-C5-C6-O7 5°; C5-C6-N8-C9 167°; N8 on C9 equatorial; C10 on C9 axial; B17 on C16 axial; hydrogen bond N24-H···O19 1.98 Å | 1.87 |

## C=CCN(CSC)c1cnn(C(C)(C)[C@@H](C)Cl)c1N(N)C=O

| conformer | shape | relative energy (kcal/mol) |
| --- | --- | --- |
| 1 | C1-C2-C3-N4 -11°; C2-C3-N4-C5 158°; C3-N4-C5-S6 67°; N4-C5-S6-C7 87°; C3-N4-C8-C9 155° | 0.00 |
| 2 | C1-C2-C3-N4 114°; C2-C3-N4-C5 -62°; C3-N4-C5-S6 -66°; N4-C5-S6-C7 -61°; C3-N4-C8-C9 -100° | 0.80 |
| 3 | C1-C2-C3-N4 7°; C2-C3-N4-C5 114°; C3-N4-C5-S6 -61°; N4-C5-S6-C7 -72°; C3-N4-C8-C9 -120° | 2.65 |
| 4 | C1-C2-C3-N4 135°; C2-C3-N4-C5 73°; C3-N4-C5-S6 99°; N4-C5-S6-C7 175°; C3-N4-C8-C9 13° | 3.25 |
| 5 | C1-C2-C3-N4 -143°; C2-C3-N4-C5 -93°; C3-N4-C5-S6 68°; N4-C5-S6-C7 61°; C3-N4-C8-C9 -176°; hydrogen bond N20-H···O22 2.15 Å | 3.52 |

## C=CCN1C[C@@H](C)N[C@@H]1SC1(CCCc2ccccc2)CCCC1

| conformer | shape | relative energy (kcal/mol) |
| --- | --- | --- |
| 1 | C1-C2-C3-N4 15°; C2-C3-N4-C5 77°; N8-C9-S10-C11 97°; C9-S10-C11-C12 72°; S10-C11-C12-C13 62° | 0.00 |
| 2 | C1-C2-C3-N4 -11°; C2-C3-N4-C5 -77°; N8-C9-S10-C11 71°; C9-S10-C11-C12 168°; S10-C11-C12-C13 173° | 3.76 |
| 3 | C1-C2-C3-N4 126°; C2-C3-N4-C5 -69°; N8-C9-S10-C11 84°; C9-S10-C11-C12 -69°; S10-C11-C12-C13 -45° | 3.95 |
| 4 | C1-C2-C3-N4 125°; C2-C3-N4-C5 -66°; N8-C9-S10-C11 125°; C9-S10-C11-C12 -173°; S10-C11-C12-C13 -64° | 4.24 |
| 5 | C1-C2-C3-N4 -121°; C2-C3-N4-C5 -70°; N8-C9-S10-C11 73°; C9-S10-C11-C12 166°; S10-C11-C12-C13 54° | 4.42 |

## C=CCN1C[C@@H](C)N[C@H]1SC1(CCCc2ccccc2)CCCC1

| conformer | shape | relative energy (kcal/mol) |
| --- | --- | --- |
| 1 | C1-C2-C3-N4 124°; C2-C3-N4-C5 -72°; N8-C9-S10-C11 53°; C9-S10-C11-C12 -72°; S10-C11-C12-C13 175° | 0.00 |
| 2 | C1-C2-C3-N4 119°; C2-C3-N4-C5 -171°; N8-C9-S10-C11 -160°; C9-S10-C11-C12 -56°; S10-C11-C12-C13 -60° | 0.22 |
| 3 | C1-C2-C3-N4 127°; C2-C3-N4-C5 65°; N8-C9-S10-C11 -94°; C9-S10-C11-C12 174°; S10-C11-C12-C13 61° | 1.43 |
| 4 | C1-C2-C3-N4 -119°; C2-C3-N4-C5 58°; N8-C9-S10-C11 -91°; C9-S10-C11-C12 61°; S10-C11-C12-C13 56° | 2.02 |
| 5 | C1-C2-C3-N4 116°; C2-C3-N4-C5 70°; N8-C9-S10-C11 -160°; C9-S10-C11-C12 69°; S10-C11-C12-C13 -177° | 2.26 |

## C=CCN[C@@H](NC(C)(C)C)c1n[nH]c(Cl)n1

| conformer | shape | relative energy (kcal/mol) |
| --- | --- | --- |
| 1 | C1-C2-C3-N4 122°; C2-C3-N4-C5 -180°; C3-N4-C5-N6 164°; N4-C5-N6-C7 -157°; C5-N6-C7-C8 -51° | 0.00 |
| 2 | C1-C2-C3-N4 122°; C2-C3-N4-C5 178°; C3-N4-C5-N6 61°; N4-C5-N6-C7 -150°; C5-N6-C7-C8 -171° | 0.33 |
| 3 | C1-C2-C3-N4 -7°; C2-C3-N4-C5 171°; C3-N4-C5-N6 -62°; N4-C5-N6-C7 -93°; C5-N6-C7-C8 178°; hydrogen bond N6-H···N16 2.20 Å | 0.85 |
| 4 | C1-C2-C3-N4 124°; C2-C3-N4-C5 171°; C3-N4-C5-N6 69°; N4-C5-N6-C7 -156°; C5-N6-C7-C8 -169° | 1.58 |
| 5 | C1-C2-C3-N4 122°; C2-C3-N4-C5 -71°; C3-N4-C5-N6 -59°; N4-C5-N6-C7 -98°; C5-N6-C7-C8 -65°; hydrogen bond N6-H···N16 2.17 Å | 1.64 |